## Heats of reaction, calculated (gas phase, 298.15 K, from a machine-learned potential, ±0.03 eV)

reaction: heat of reaction (eV), ΔG (eV), log10 K
- C=Cc1coc(C2CC2)n1 + ClCl -> C=Cc1nc(C2CC2)oc1Cl + Cl: -1.133, -1.112, 18.8
- C=Cc1coc(C2CC2)n1 + BrBr -> BrCC(Br)c1coc(C2CC2)n1: -1.128, -0.637, 10.8